Relaxed molecules: computed positions (bohr); atoms in the order of the SMILES, hydrogens last

| atom | x (bohr) | y (bohr) | z (bohr) |
| --- | --- | --- | --- |
| C1 | -3.622 | 2.658 | -1.310 |
| N2 | -3.627 | 1.021 | 0.903 |
| C3 | -1.547 | 0.547 | 2.005 |
| C4 | 1.059 | 1.494 | 1.356 |
| C5 | 2.576 | -0.352 | -0.240 |
| O6 | 1.324 | -0.706 | -2.565 |
| C7 | 2.579 | -2.503 | -4.081 |
| C8 | -1.786 | -1.115 | 4.301 |
| F9 | -0.938 | 0.137 | 6.384 |
| F10 | -0.295 | -3.204 | 4.066 |
| H11 | -5.494 | 2.624 | -2.149 |
| H12 | -2.233 | 2.054 | -2.701 |
| H13 | -3.206 | 4.602 | -0.752 |
| H14 | 0.916 | 3.290 | 0.362 |
| H15 | 2.092 | 1.821 | 3.110 |
| H16 | 4.473 | 0.416 | -0.564 |
| H17 | 2.775 | -2.161 | 0.740 |
| H18 | 2.700 | -4.328 | -3.118 |
| H19 | 4.492 | -1.873 | -4.553 |
| H20 | 1.492 | -2.717 | -5.806 |
| H21 | -3.728 | -1.705 | 4.611 |

Bonds of each atom but hydrogen, with their lengths:
C1: N2 2.753, H11 2.052, H12 2.056, H13 2.065
N2: C1 2.753, C3 2.401
C3: N2 2.401, C4 2.848, C8 2.844
C4: C3 2.848, C5 2.873, H14 2.058, H15 2.062
C5: C4 2.873, O6 2.664, H16 2.072, H17 2.067
O6: C5 2.664, C7 2.665
C7: O6 2.665, H18 2.067, H19 2.069, H20 2.050
C8: C3 2.844, F9 2.574, F10 2.577, H21 2.053
F9: C8 2.574
F10: C8 2.577

Double bond: N2=C3

SMILES: C/N=C(\CCOC)C(F)F

---

| atom | x (bohr) | y (bohr) | z (bohr) |
| --- | --- | --- | --- |
| C1 | 6.073 | 4.043 | -4.424 |
| C2 | 5.257 | 1.399 | -3.767 |
| O3 | 6.776 | -0.295 | -3.454 |
| C4 | 2.519 | 0.837 | -3.509 |
| C5 | 0.680 | 2.545 | -3.821 |
| C6 | -2.061 | 2.005 | -3.563 |
| O7 | -3.566 | 3.724 | -3.817 |
| C8 | -2.930 | -0.646 | -2.924 |
| C9 | -2.547 | -1.201 | -0.147 |
| C10 | -1.192 | -3.306 | 0.648 |
| C11 | -0.866 | -3.806 | 3.210 |
| C12 | -1.879 | -2.213 | 5.040 |
| C13 | -1.507 | -2.721 | 7.808 |
| C14 | -3.241 | -0.101 | 4.231 |
| C15 | -3.570 | 0.403 | 1.681 |
| H16 | 8.120 | 4.107 | -4.494 |
| H17 | 5.382 | 5.384 | -3.022 |
| H18 | 5.297 | 4.598 | -6.249 |
| H19 | 2.108 | -1.106 | -3.014 |
| H20 | 1.100 | 4.492 | -4.286 |
| H21 | -1.913 | -2.030 | -4.059 |
| H22 | -4.927 | -0.742 | -3.411 |
| H23 | -0.391 | -4.583 | -0.738 |
| H24 | 0.191 | -5.459 | 3.787 |
| H25 | -3.294 | -2.621 | 8.824 |
| H26 | -0.239 | -1.330 | 8.645 |
| H27 | -0.695 | -4.585 | 8.117 |
| H28 | -4.055 | 1.160 | 5.619 |
| H29 | -4.634 | 2.049 | 1.094 |

Bonds of each atom but hydrogen, with their lengths:
C1: C2 2.844, H16 2.049, H17 2.059, H18 2.059
C2: C1 2.844, O3 2.297, C4 2.807
O3: C2 2.297
C4: C2 2.807, C5 2.529, H19 2.047
C5: C4 2.529, C6 2.806, H20 2.045
C6: C5 2.806, O7 2.299, C8 2.862
O7: C6 2.299
C8: C6 2.862, C9 2.858, H21 2.059, H22 2.058
C9: C8 2.858, C10 2.627, C15 2.638
C10: C9 2.627, C11 2.631, H23 2.048
C11: C10 2.631, C12 2.629, H24 2.045
C12: C11 2.629, C13 2.839, C14 2.640
C13: C12 2.839, H25 2.058, H26 2.060, H27 2.057
C14: C12 2.640, C15 2.620, H28 2.044
C15: C9 2.638, C14 2.620, H29 2.046

Double bonds: C2=O3, C4=C5, C6=O7
Aromatic bonds: C9:C10, C9:C15, C10:C11, C11:C12, C12:C14, C14:C15

SMILES: CC(=O)/C=C/C(=O)Cc1ccc(C)cc1

---

| atom | x (bohr) | y (bohr) | z (bohr) |
| --- | --- | --- | --- |
| C1 | 4.034 | -5.123 | -2.198 |
| C2 | 4.330 | -2.755 | -0.657 |
| O3 | 4.430 | -2.784 | 1.629 |
| C4 | 4.579 | -0.318 | -2.148 |
| C5 | 4.261 | 2.062 | -0.547 |
| C6 | 1.516 | 2.691 | -0.172 |
| O7 | 0.254 | 3.905 | -1.634 |
| O8 | 0.623 | 1.726 | 2.005 |
| C9 | -2.011 | 2.054 | 2.534 |
| C10 | -2.220 | 2.809 | 5.287 |
| C11 | -3.390 | -0.427 | 2.069 |
| S12 | -3.594 | -1.524 | -1.105 |
| C13 | -5.024 | 0.971 | -2.786 |
| O14 | -5.297 | -3.630 | -1.083 |
| O15 | -1.081 | -1.854 | -2.078 |
| H16 | 2.151 | -5.117 | -3.033 |
| H17 | 5.405 | -5.163 | -3.735 |
| H18 | 4.261 | -6.772 | -1.000 |
| H19 | 6.473 | -0.339 | -2.973 |
| H20 | 3.251 | -0.349 | -3.723 |
| H21 | 5.104 | 3.666 | -1.515 |
| H22 | 5.164 | 1.779 | 1.276 |
| H23 | -2.745 | 3.542 | 1.317 |
| H24 | -1.199 | 4.562 | 5.610 |
| H25 | -4.191 | 3.088 | 5.806 |
| H26 | -1.414 | 1.345 | 6.489 |
| H27 | -5.333 | -0.308 | 2.741 |
| H28 | -2.442 | -1.971 | 3.056 |
| H29 | -6.842 | 1.406 | -1.935 |
| H30 | -5.296 | 0.240 | -4.689 |
| H31 | -3.755 | 2.586 | -2.806 |

Bonds of each atom but hydrogen, with their lengths:
C1: C2 2.841, H16 2.060, H17 2.060, H18 2.051
C2: C1 2.841, O3 2.288, C4 2.868
O3: C2 2.288
C4: C2 2.868, C5 2.886, H19 2.066, H20 2.060
C5: C4 2.886, C6 2.841, H21 2.054, H22 2.054
C6: C5 2.841, O7 2.281, O8 2.543
O7: C6 2.281
O8: C6 2.543, C9 2.707
C9: O8 2.707, C10 2.862, C11 2.876, H23 2.058
C10: C9 2.862, H24 2.054, H25 2.057, H26 2.059
C11: C9 2.876, S12 3.364, H27 2.059, H28 2.063
S12: C11 3.364, C13 3.331, O14 2.708, O15 2.715
C13: S12 3.331, H29 2.054, H30 2.057, H31 2.054
O14: S12 2.708
O15: S12 2.715

Double bonds: C2=O3, C6=O7, S12=O14, S12=O15

SMILES: CC(=O)CCC(=O)O[C@H](C)CS(C)(=O)=O